Computed electron affinities of radicals (gas phase, 298.15 K, machine-learned potential, ±0.02 eV):

radical                 anion                    electron affinity (eV)
CC(C)(C)C1CN(C[O])CCO1  CC(C)(C)C1CN(C[O-])CCO1  2.234